Computed bonds broken and formed (gas phase, 298.15 K, bond dissociation enthalpies in kcal/mol, ±0.5 kcal/mol):

CSc1conn1 + hydrogen chloride, Cl → ClCSc1conn1 + hydrogen, [H][H]: ΔH 17.5 kcal/mol
  broken: C-H in CSc1conn1 96.1, Cl-H in hydrogen chloride, Cl 103.0
  formed: C-Cl in ClCSc1conn1 77.5, H-H in hydrogen, [H][H] 104.1

CSc1ncsc1C + chlorine, ClCl → chloromethane, CCl + CSc1ncsc1Cl: ΔH -14.0 kcal/mol
  broken: C-C in CSc1ncsc1C 110.8, Cl-Cl in chlorine, ClCl 57.8
  formed: C-Cl in chloromethane, CCl 83.6, C-Cl in CSc1ncsc1Cl 99.0